## Geometry and vibrations (computed, gas phase, Å, at the energy minimum)

### CN(C)COCOCc1ccc(C(F)(F)F)cc1, C12H16F3NO2

Harmonic vibrations (cm^-1): 5, 9, 17, 25, 37, 66, 114, 125, 172, 184, 226, 230, 242, 254, 298, 326, 349, 389, 407, 409, 417, 440, 468, 524, 534, 585, 600, 644, 647, 661, 746, 776, 831, 859, 867, 870, 923, 949, 978, 994, 1013, 1039, 1053, 1076, 1088, 1091, 1106, 1123, 1128, 1138, 1177, 1191, 1200, 1203, 1206, 1237, 1240, 1285, 1328, 1338, 1350, 1352, 1359, 1362, 1400, 1416, 1440, 1442, 1452, 1471, 1488, 1501, 1503, 1513, 1518, 1524, 1530, 1559, 1632, 1669, 2983, 2999, 3019, 3033, 3045, 3079, 3084, 3085, 3092, 3110, 3121, 3124, 3182, 3187, 3206, 3216
Zero-point energy: 172.3 kcal/mol
Entropy at 298.15 K (vibrations below 60 cm^-1 counted as 60): 572.3 J/(mol K)
Rotational constants (GHz): 0.927, 0.152, 0.143

34
CN(C)COCOCc1ccc(C(F)(F)F)cc1 C12H16F3NO2
C 1.3622 -0.9039 0.8105
C -2.7853 0.6716 -1.2774
H -1.2997 2.6045 -0.4802
H -3.4709 -2.3901 -2.3497
C -0.8864 1.6207 -0.2474
H -1.9201 -1.9274 -1.6269
H -1.2171 -0.6867 0.9857
H 0.1992 1.6240 -0.3548
C -2.9862 -1.6763 -1.6857
C 2.7490 -0.9890 0.8268
C 2.8299 0.8097 2.4356
H -2.8922 0.8555 -3.8672
H 3.4052 1.4744 3.0623
H -3.2485 0.5061 -0.3039
C 3.4783 -0.1288 1.6392
H -3.4249 -1.7789 -0.6942
C 4.9723 -0.2515 1.6700
H -1.6079 -0.3318 -3.5759
F 5.5581 0.8262 2.2001
H -3.1864 -0.8546 -4.1951
H -3.0727 1.6576 -1.6549
O -1.2611 1.3825 1.0874
C 0.6993 0.0267 1.6061
N -3.2189 -0.3308 -2.1817
F 5.3672 -1.3085 2.3959
F 5.4810 -0.4191 0.4427
H 3.2611 -1.7099 0.2058
H -1.2045 0.0629 2.5910
H 0.9327 1.6177 3.0235
C -2.6879 -0.1574 -3.5240
O -1.3545 0.6490 -1.1273
C -0.8026 0.1290 1.5817
H 0.7881 -1.5573 0.1669
C 1.4441 0.8839 2.4150

### c1ccc2c(c1)CCC[C@@H](CN1CCNC1)C2, C15H22N2

Harmonic vibrations (cm^-1): 27, 43, 55, 91, 99, 121, 172, 192, 234, 266, 303, 312, 342, 362, 386, 421, 435, 470, 508, 544, 588, 625, 657, 707, 733, 759, 765, 814, 834, 850, 856, 857, 886, 892, 912, 936, 950, 961, 963, 992, 996, 1006, 1047, 1064, 1075, 1090, 1102, 1111, 1130, 1137, 1147, 1157, 1174, 1176, 1194, 1214, 1232, 1238, 1246, 1252, 1256, 1282, 1291, 1308, 1319, 1331, 1334, 1341, 1349, 1360, 1375, 1387, 1392, 1399, 1409, 1418, 1479, 1481, 1484, 1492, 1494, 1498, 1506, 1515, 1521, 1530, 1535, 1628, 1653, 2910, 2924, 2947, 3000, 3005, 3016, 3018, 3024, 3040, 3054, 3066, 3071, 3079, 3084, 3091, 3105, 3116, 3166, 3169, 3188, 3204, 3536
Zero-point energy: 220.0 kcal/mol
Entropy at 298.15 K (vibrations below 60 cm^-1 counted as 60): 512.7 J/(mol K)
Rotational constants (GHz): 0.839, 0.269, 0.217

39
c1ccc2c(c1)CCC[C@@H](CN1CCNC1)C2 C15H22N2
H 3.9322 -0.0246 1.1405
C -2.6298 -0.8185 -1.3465
H 5.3328 -0.0042 -1.3476
H -4.3577 -0.2277 -0.2094
C -0.1906 -0.0776 -0.9029
C -0.5230 0.9295 0.2065
H -3.2900 1.0973 -0.6244
C -3.4251 -0.5889 2.1358
H 0.0062 -1.0491 -0.4370
H 0.8738 1.3332 -2.1218
C 2.7090 -0.7742 -0.2492
H 1.2565 -0.3538 -2.4773
H -1.0202 1.7928 -0.2499
H 2.7696 -1.5478 -1.0331
N 2.2338 0.4899 -0.8107
H 5.0900 1.2896 -0.1784
C -2.8779 -0.7229 3.4077
H -2.4513 -1.8124 -0.9276
N 4.0389 -0.4913 0.2502
H -3.4686 -1.1416 4.2102
H -1.1318 -0.4095 4.6191
C 3.3974 0.9751 -1.5478
H 2.0595 -1.1324 0.5469
H -4.4444 -0.9069 1.9553
C -1.5715 -0.3135 3.6364
H -3.3230 -0.9496 -2.1801
H 0.4139 1.2910 0.6296
C -2.6891 -0.0515 1.0812
C -1.3693 0.3638 1.3124
H 0.1876 0.5520 2.7656
C -3.3077 0.0563 -0.2864
H 3.4349 0.5318 -2.5542
H -1.5369 0.7240 -2.3599
C -0.8300 0.2256 2.5904
H -0.9865 -0.9024 -2.7140
C -1.3292 -0.2514 -1.9049
C 4.5948 0.4812 -0.7113
C 1.0627 0.3605 -1.6575
H 3.3600 2.0581 -1.6559

### N#CC(=O)/C=C/[C@@H](O)[N+](=O)[O-], C5H4N2O4

Harmonic vibrations (cm^-1): 29, 43, 76, 118, 156, 170, 249, 284, 301, 351, 371, 475, 484, 611, 637, 664, 696, 775, 798, 880, 918, 988, 1019, 1196, 1239, 1253, 1274, 1320, 1373, 1398, 1407, 1641, 1692, 1737, 2270, 3094, 3179, 3214, 3707
Zero-point energy: 60.2 kcal/mol
Entropy at 298.15 K (vibrations below 60 cm^-1 counted as 60): 434.2 J/(mol K)
Rotational constants (GHz): 1.995, 0.593, 0.495

15
N#CC(=O)/C=C/[C@@H](O)[N+](=O)[O-] C5H4N2O4
C 0.2808 0.1723 0.1893
O -2.4324 0.9100 2.3777
O 1.6426 0.3232 -2.3468
C -1.4632 1.0645 1.6744
H -0.1073 -2.3949 -1.0892
N 0.9712 -0.6245 -1.9980
N -0.4409 3.4687 1.3194
H 2.0410 -0.9688 -0.2433
O 0.2645 -1.3199 -2.7089
C -0.9013 2.4194 1.4791
O 0.4226 -2.1960 -0.3032
C -0.7758 -0.0329 0.9776
H -1.1753 -1.0225 1.1478
C 0.9826 -0.9604 -0.5027
H 0.6910 1.1621 0.0268

### N#CC(=O)/C=C\[C@@H](O)[N+](=O)[O-], C5H4N2O4

Harmonic vibrations (cm^-1): 28, 36, 81, 128, 160, 207, 263, 292, 332, 369, 399, 426, 514, 557, 600, 634, 688, 790, 833, 861, 902, 1010, 1066, 1124, 1178, 1228, 1287, 1334, 1388, 1399, 1474, 1630, 1688, 1736, 2269, 3096, 3188, 3204, 3782
Zero-point energy: 60.3 kcal/mol
Entropy at 298.15 K (vibrations below 60 cm^-1 counted as 60): 428.6 J/(mol K)
Rotational constants (GHz): 2.620, 0.609, 0.553

15
N#CC(=O)/C=C\[C@@H](O)[N+](=O)[O-] C5H4N2O4
H -2.0189 -0.2612 -0.6165
N 0.6166 -1.8417 -0.6078
O 1.5772 0.9762 0.6720
C 0.7226 1.6845 0.1912
C -0.3335 -1.1657 0.4078
C -0.5852 1.2377 -0.3228
N 1.0958 4.2867 0.0192
C -1.0399 -0.0166 -0.2256
H 0.3529 -0.8571 1.1954
O 0.8412 -3.0203 -0.3836
C 0.9467 3.1419 0.0983
O 1.1005 -1.1731 -1.4955
H -0.8031 -2.8975 1.0457
H -1.2004 1.9949 -0.7883
O -1.2726 -2.0887 0.8105

### NS(=O)(=O)[C@@H]1CN[C@@]2(O)N[C@@H](B(O)O)[C@H](F)C[C@@H]12, C7H15BFN3O5S

Harmonic vibrations (cm^-1): 33, 56, 60, 76, 111, 132, 147, 179, 227, 239, 249, 263, 288, 295, 310, 335, 355, 380, 397, 431, 440, 477, 488, 507, 522, 546, 562, 587, 616, 643, 670, 677, 690, 716, 734, 753, 828, 836, 877, 913, 949, 979, 997, 1015, 1025, 1036, 1051, 1074, 1079, 1084, 1091, 1126, 1140, 1157, 1174, 1179, 1191, 1223, 1238, 1262, 1277, 1300, 1307, 1320, 1340, 1362, 1364, 1382, 1387, 1404, 1405, 1439, 1447, 1471, 1490, 1502, 1503, 1596, 2933, 3052, 3066, 3075, 3086, 3095, 3111, 3145, 3510, 3532, 3553, 3641, 3808, 3828, 3853
Zero-point energy: 164.8 kcal/mol
Entropy at 298.15 K (vibrations below 60 cm^-1 counted as 60): 550.0 J/(mol K)
Rotational constants (GHz): 0.728, 0.234, 0.210

33
NS(=O)(=O)[C@@H]1CN[C@@]2(O)N[C@@H](B(O)O)[C@H](F)C[C@@H]12 C7H15BFN3O5S
H -0.3051 0.3742 2.0012
O -2.2762 -1.6879 2.3953
C 1.0479 0.5380 0.3803
N -0.0066 -1.7986 3.4286
H -0.8563 -1.7664 -0.0505
C 1.2440 -1.7557 0.6012
O 1.4083 1.7716 0.9566
O -0.8106 1.9422 -4.0362
H -2.4376 0.3189 0.5748
H -1.5487 1.8424 0.6281
O -0.7963 -3.6524 1.9788
H 1.5937 -2.5034 1.3087
H -1.5036 -0.1317 -1.6782
S -0.9800 -2.2483 2.1707
H 1.3993 -2.1384 -0.4030
H 0.0399 2.4330 -1.1777
B 0.1869 1.5899 -3.1868
N 0.9778 0.5264 -1.0515
H 1.4888 1.5377 -4.6219
F -2.3859 1.6715 -1.7384
N 1.9839 -0.5027 0.7740
H 1.8901 0.6099 -1.4791
H -0.5170 -1.2398 4.0977
C -1.5092 0.8082 0.2812
H 0.4088 -2.6137 3.8569
H -1.6514 2.0458 -3.5818
C -1.3667 0.8509 -1.2235
C -0.2580 -1.4109 0.7890
H 2.2680 2.0145 0.5998
O 1.4435 1.3957 -3.6736
H 2.1642 -0.3633 1.7621
C -0.3189 0.1170 0.9413
C -0.0170 1.4255 -1.6239

### NS(=O)(=O)[C@@H]1CN[C@@]2(O)N[C@H](B(O)O)[C@@H](F)C[C@H]12, C7H15BFN3O5S

Harmonic vibrations (cm^-1): 42, 61, 80, 110, 121, 144, 151, 174, 192, 219, 228, 272, 277, 305, 324, 346, 393, 421, 432, 456, 479, 494, 522, 537, 554, 557, 592, 594, 611, 617, 634, 654, 699, 710, 787, 804, 842, 869, 874, 911, 923, 951, 967, 984, 1018, 1025, 1043, 1057, 1078, 1089, 1090, 1098, 1132, 1153, 1175, 1179, 1216, 1219, 1226, 1244, 1260, 1287, 1320, 1340, 1352, 1362, 1371, 1384, 1393, 1395, 1404, 1432, 1439, 1446, 1489, 1499, 1529, 1591, 3024, 3036, 3062, 3070, 3102, 3106, 3118, 3123, 3534, 3538, 3543, 3653, 3673, 3814, 3852
Zero-point energy: 165.1 kcal/mol
Entropy at 298.15 K (vibrations below 60 cm^-1 counted as 60): 539.7 J/(mol K)
Rotational constants (GHz): 0.653, 0.279, 0.273

33
NS(=O)(=O)[C@@H]1CN[C@@]2(O)N[C@H](B(O)O)[C@@H](F)C[C@H]12 C7H15BFN3O5S
C 0.4029 0.9611 0.5826
H -3.0004 -0.7569 0.5065
H 0.9517 0.8953 -2.6604
H 2.6396 2.0537 -1.4987
S 1.7516 -1.1447 -1.9855
O 2.9276 -1.0050 -2.7817
H 1.2741 -0.8060 0.7024
H -1.5657 -2.3362 3.2932
C 1.1181 0.4814 -1.6682
C 2.1801 1.2947 -0.8722
B -1.3294 -0.5189 2.6833
H -0.6625 1.4666 -1.1538
H 0.9732 -2.1009 -3.8223
C -0.1456 0.5755 -0.7956
H 2.9715 0.6302 -0.5128
O 0.8839 -0.1564 1.3053
O 1.7926 -1.8604 -0.7384
C -2.2598 0.0122 0.2945
O -1.8294 -1.7815 2.5557
H -0.7715 -1.4300 -0.2296
H -1.6589 -0.7575 -1.6089
H -2.5488 1.1397 2.0490
C -1.7228 0.5782 1.6008
N 1.4229 1.9098 0.2259
F -2.9355 1.0439 -0.3865
H 0.1222 -2.5888 -2.4503
N 0.5985 -1.8348 -2.9232
H 2.0124 2.1089 1.0237
H -0.9241 2.3933 1.0137
H -0.2370 0.6915 3.6669
N -0.6036 1.5336 1.4417
C -1.1912 -0.5176 -0.6550
O -0.6367 -0.1739 3.7979